Computed isomers (isolated molecules, 298.15 K)

C7H11NO (±1.7 kJ/mol)

| isomer | enthalpy above the lowest of these (kJ/mol) |
| --- | --- |
| NC(=O)C/C=C\C1CC1 | 39 |
| C=C(C)C/C=C/C(N)=O | 0 |
| COC/C=C/CCC#N | 95 |
| NC(=O)/C=C/CC1CC1 | 38 |
| C=C/C=C/CNC(C)=O | 18 |
| C=CC/C=C\NC(C)=O | 20 |

C8H14O2 (±0.8 kJ/mol)

| isomer | enthalpy above the lowest of these (kJ/mol) |
| --- | --- |
| CC[C@@H](C=O)/C=C\COC | 6 |
| CC[C@@H](C=O)/C=C/COC | 0 |